Acidities, computed (isolated molecules, 298.15 K, ±0.02 eV)

CC(=O)Nc1cc([N+](=O)[O-])on1:

ion formed	atom	deprotonation enthalpy (eV)
CC(=O)[N-]c1cc([N+](=O)[O-])on1	N	14.356
[CH2-]C(=O)Nc1cc([N+](=O)[O-])on1	C	15.259

CC(=O)Oc1cc(-c2ccccc2)on1:

ion formed	atom	deprotonation enthalpy (eV)
[CH2-]C(=O)Oc1cc(-c2ccccc2)on1	C	15.388

CC(=O)Oc1cc(C(C)=O)no1:

ion formed	atom	deprotonation enthalpy (eV)
[CH2-]C(=O)Oc1cc(C(C)=O)no1	C	15.084
[CH2-]C(=O)c1cc(OC(C)=O)on1	C	15.440

CC(=O)Oc1cc(C(N)=O)no1:

ion formed	atom	deprotonation enthalpy (eV)
[CH2-]C(=O)Oc1cc(C(N)=O)no1	C	15.095
CC(=O)Oc1cc(C([NH-])=O)no1	N	15.355

CC(=O)Oc1cc(C)on1:

ion formed	atom	deprotonation enthalpy (eV)
[CH2-]C(=O)Oc1cc(C)on1	C	15.503

CC(=O)Oc1cc(CN)no1:

ion formed	atom	deprotonation enthalpy (eV)
[CH2-]C(=O)Oc1cc(CN)no1	C	15.189
CC(=O)Oc1cc(C[NH-])no1	N	16.613

CC(=O)Oc1cc(CN)on1:

ion formed	atom	deprotonation enthalpy (eV)
[CH2-]C(=O)Oc1cc(CN)on1	C	15.409
CC(=O)Oc1cc(C[NH-])on1	N	16.528

CC(=O)Oc1cc(CO)no1:

ion formed	atom	deprotonation enthalpy (eV)
[CH2-]C(=O)Oc1cc(CO)no1	C	15.094
CC(=O)Oc1cc(C[O-])no1	O	15.756

CC(=O)Oc1cc(N(C)C)no1:

ion formed	atom	deprotonation enthalpy (eV)
[CH2-]C(=O)Oc1cc(N(C)C)no1	C	15.307

CC(=O)Oc1cc(N(C)C)on1:

ion formed	atom	deprotonation enthalpy (eV)
[CH2-]C(=O)Oc1cc(N(C)C)on1	C	15.553

CC(=O)Oc1cc(N)no1:

ion formed	atom	deprotonation enthalpy (eV)
[CH2-]C(=O)Oc1cc(N)no1	C	15.292
CC(=O)Oc1cc([NH-])no1	N	15.487